**Conformers of CCOCC#Cc1nncs1 (computed, isolated molecules, atoms numbered as in the SMILES, hydrogens last, ±0.4 kJ/mol)**

| conformer | shape | ΔE (kJ/mol) |
| --- | --- | --- |
| 1 | C1-C2-O3-C4 -180°; C2-O3-C4-C5 -69° | 0.00 |
| 2 | C1-C2-O3-C4 179°; C2-O3-C4-C5 180° | 4.42 |
| 3 | C1-C2-O3-C4 -65°; C2-O3-C4-C5 -59° | 4.73 |
| 4 | C1-C2-O3-C4 66°; C2-O3-C4-C5 61° | 5.31 |
| 5 | C1-C2-O3-C4 71°; C2-O3-C4-C5 -88° | 8.56 |

19
CCOCC#Cc1nncs1 conformer 1, 0.00 kJ/mol
C 0.3033 -0.9185 -3.4084
C 0.3264 0.1218 -2.3179
O -1.0188 0.4542 -2.0016
C -1.1080 1.4243 -0.9883
C -0.6750 0.9217 0.3230
C -0.2894 0.4880 1.3822
C 0.1200 -0.0314 2.6355
N 1.3703 -0.1664 3.0005
N 1.4915 -0.6946 4.2506
C 0.3372 -0.9431 4.7982
S -1.0178 -0.5524 3.8270
H -0.2171 -0.5407 -4.2860
H 1.3201 -1.1846 -3.6925
H -0.2066 -1.8153 -3.0626
H 0.8526 1.0258 -2.6452
H 0.8332 -0.2588 -1.4264
H -0.5116 2.3077 -1.2420
H -2.1523 1.7243 -0.9327
H 0.2421 -1.3619 5.7866

19
CCOCC#Cc1nncs1 conformer 2, 4.42 kJ/mol
C -1.5866 2.8579 2.1844
C -0.4451 2.7360 1.2070
O -0.3932 1.3931 0.7566
C 0.6412 1.2128 -0.1805
C 0.6695 -0.1807 -0.6108
C 0.7266 -1.3217 -0.9982
C 0.7558 -2.6717 -1.4277
N 1.6233 -3.1500 -2.2833
N 1.4297 -4.4774 -2.5294
C 0.4281 -4.9649 -1.8580
S -0.3806 -3.8385 -0.8516
H -2.5262 2.5977 1.7019
H -1.4337 2.1885 3.0280
H -1.6554 3.8787 2.5567
H 0.5068 3.0015 1.6809
H -0.5891 3.4051 0.3508
H 0.4884 1.8567 -1.0546
H 1.6115 1.4749 0.2574
H 0.1289 -5.9978 -1.9296

19
CCOCC#Cc1nncs1 conformer 3, 4.73 kJ/mol
C -0.6292 3.0328 -0.4002
C 0.3599 2.3263 0.5050
O 1.5625 1.9450 -0.1567
C 1.3901 0.9730 -1.1599
C 0.8110 -0.2788 -0.6550
C 0.2940 -1.2759 -0.2108
C -0.2915 -2.4550 0.3138
N -1.5106 -2.5140 0.7887
N -1.8318 -3.7595 1.2384
C -0.8552 -4.6069 1.0920
S 0.5632 -3.9542 0.3886
H -1.0461 2.3633 -1.1512
H -1.4597 3.4086 0.1959
H -0.1556 3.8748 -0.9027
H -0.1009 1.4485 0.9659
H 0.6902 2.9912 1.2997
H 0.7634 1.3430 -1.9761
H 2.3808 0.7777 -1.5645
H -0.9345 -5.6399 1.3893

19
CCOCC#Cc1nncs1 conformer 4, 5.31 kJ/mol
C 0.7716 -1.2127 2.8064
C -0.4073 -0.3902 2.3255
O -0.1365 1.0048 2.2556
C 0.8184 1.3634 1.2858
C 0.4169 1.0061 -0.0810
C 0.0987 0.6975 -1.2045
C -0.3135 0.3384 -2.5120
N 0.5081 0.1243 -3.5084
N -0.1464 -0.2055 -4.6577
C -1.4375 -0.2359 -4.5024
S -1.9808 0.1449 -2.9227
H 1.1519 -0.8216 3.7487
H 1.5828 -1.2306 2.0805
H 0.4530 -2.2425 2.9639
H -0.7529 -0.7475 1.3509
H -1.2351 -0.4697 3.0261
H 1.7939 0.9148 1.4928
H 0.9283 2.4437 1.3576
H -2.1135 -0.4816 -5.3051